# Bond dissociation enthalpies, computed (isolated molecules, 298.15 K, some bonds left out, machine-learned potential, ±0.6 kcal/mol)

## CC(=N)c1ccncc1

bond  radicals formed                          bond dissociation enthalpy (kcal/mol)
C-C   methyl radical, [CH3] + N=[C]c1ccncc1    89.9
C-C   C[C]=N + [c]1ccncc1                      101.2
C-H   [CH2]C(=N)c1ccncc1 + hydrogen atom, [H]  93.3
N-H   CC(=[N])c1ccncc1 + hydrogen atom, [H]    91.9
C-H   CC(=N)c1[c]cncc1 + hydrogen atom, [H]    112.2
C-H   CC(=N)c1c[c]ncc1 + hydrogen atom, [H]    107.3

## C#CNC(c1nnoc1C(O)(F)F)S(C)(=O)=O

bond  radicals formed                                            bond dissociation enthalpy (kcal/mol)
C-N   [C]#C + CS(=O)(=O)C([NH])c1nnoc1C(O)(F)F                   117.4
C-N   C#C[NH] + CS(=O)(=O)[CH]c1nnoc1C(O)(F)F                    61.7
C-C   C#CN[CH]S(C)(=O)=O + OC(F)(F)c1[c]nno1                     105.9
C-O   C#CNC(c1nnoc1[C](F)F)S(C)(=O)=O + hydroxyl radical, [OH]   106.9
C-F   C#CNC(c1nnoc1[C](O)F)S(C)(=O)=O + fluorine atom, [F]       109.3
C-S   C#CN[CH]c1nnoc1C(O)(F)F + C[S](=O)=O                       57.1
C-H   [C]#CNC(c1nnoc1C(O)(F)F)S(C)(=O)=O + hydrogen atom, [H]    118.6
N-H   C#C[N]C(c1nnoc1C(O)(F)F)S(C)(=O)=O + hydrogen atom, [H]    86.1
C-H   C#CN[C](c1nnoc1C(O)(F)F)S(C)(=O)=O + hydrogen atom, [H]    86.7
O-H   C#CNC(c1nnoc1C([O])(F)F)S(C)(=O)=O + hydrogen atom, [H]    119.4
C-H   C#CNC(c1nnoc1C(O)(F)F)S([CH2])(=O)=O + hydrogen atom, [H]  105.2